Isomers, calculated (isolated molecules, 298.15 K)

C17H29N3O (±1.3 kJ/mol)

| isomer | relative enthalpy (kJ/mol) |
| --- | --- |
| C#C[C@@]1(C(C)C)CCC[C@H](/N=C/[C@@H]2CCOC2)[C@@H](NN)C1 | 0.0 |
| C#C[C@@]1(C(C)C)CCC[C@@H](/N=C/[C@@H]2CCOC2)[C@@H](NN)C1 | 4.5 |
| C#C[C@@]1(C(C)C)CCC[C@@H](/N=C\[C@H]2CCOC2)[C@H](NN)C1 | 12.7 |
| C#C[C@@]1(C(C)C)CCC[C@@H](/N=C\[C@@H]2CCOC2)[C@@H](NN)C1 | 23.9 |

C8H11ClO (±0.8 kJ/mol)

| isomer | relative enthalpy (kJ/mol) |
| --- | --- |
| C=CO[C@@H](/C=C\Cl)C1CC1 | 0.0 |
| C=CO[C@@H](/C=C/Cl)C1CC1 | 2.5 |

C14H12FN (±1.1 kJ/mol)

| isomer | relative enthalpy (kJ/mol) |
| --- | --- |
| Nc1ccc(/C=C/c2ccc(F)cc2)cc1 | 0.0 |
| Nc1ccc(/C=C\c2ccc(F)cc2)cc1 | 11.9 |

C11H14O3 (±3 kJ/mol)

| isomer | relative enthalpy (kJ/mol) |
| --- | --- |
| CC(C)OC(=O)COc1ccccc1 | 0.0 |
| CC(C)CC(=O)/C=C(\O)c1ccco1 | 41.9 |
| COc1ccc(CC(=O)CCO)cc1 | 49.2 |
| O=C(CCCO)COc1ccccc1 | 61.0 |
| C=CCC(=O)O[C@@H](C)Cc1ccco1 | 78.6 |
| COCCC(=O)COc1ccccc1 | 104.6 |
| CC#CCC(=O)OC(=O)CC1CCC1 | 181.4 |
| C#CCCC(=O)OC(=O)CC1CCC1 | 196.6 |